Calculated geometry and vibrations (isolated molecules, Å, at the energy minimum)

CCc1nc(OC(C)=O)cs1, C7H9NO2S

Vibrational wavenumbers, cm⁻¹: 20, 33, 64, 89, 134, 163, 211, 280, 299, 333, 348, 396, 553, 562, 594, 610, 683, 715, 722, 758, 802, 896, 922, 977, 998, 1042, 1072, 1089, 1105, 1148, 1196, 1268, 1301, 1360, 1378, 1412, 1413, 1481, 1487, 1488, 1504, 1510, 1523, 1563, 1815, 3047, 3054, 3068, 3097, 3126, 3139, 3143, 3186, 3315
Zero-point energy: 96.5 kcal/mol
Entropy at 298.15 K (vibrations below 60 cm^-1 counted as 60): 448.8 J/(mol K)
Rotational constants (GHz): 2.181, 0.520, 0.434

20
CCc1nc(OC(C)=O)cs1 C7H9NO2S
C 0.670 -1.538 -3.150
C 1.418 -0.304 -2.656
C 1.192 -0.071 -1.196
N 0.025 0.197 -0.681
C 0.125 0.327 0.671
O -1.073 0.615 1.273
C -1.175 0.762 2.620
C -2.595 1.070 2.982
O -0.258 0.660 3.386
C 1.362 0.162 1.222
S 2.466 -0.178 -0.044
H 0.822 -1.676 -4.219
H -0.396 -1.431 -2.961
H 1.019 -2.432 -2.635
H 1.076 0.579 -3.196
H 2.487 -0.404 -2.842
H -2.894 2.004 2.512
H -3.249 0.287 2.605
H -2.680 1.148 4.059
H 1.658 0.224 2.250

CCc1nc(SC)cs1, C6H9NS2

Vibrational wavenumbers, cm⁻¹: 23, 37, 108, 145, 163, 202, 238, 297, 338, 360, 445, 550, 607, 667, 693, 734, 738, 802, 862, 921, 978, 983, 996, 1066, 1090, 1123, 1198, 1280, 1311, 1354, 1367, 1411, 1469, 1477, 1488, 1494, 1504, 1512, 1537, 3044, 3058, 3058, 3103, 3124, 3134, 3151, 3166, 3264
Zero-point energy: 88.2 kcal/mol
Entropy at 298.15 K (vibrations below 60 cm^-1 counted as 60): 421.7 J/(mol K)
Rotational constants (GHz): 1.964, 0.784, 0.593

18
CCc1nc(SC)cs1 C6H9NS2
C -0.059 2.675 -0.358
C 0.481 1.982 0.891
C 0.814 0.549 0.622
N -0.079 -0.393 0.511
C 0.514 -1.595 0.203
S -0.436 -3.063 0.096
C -1.926 -2.405 -0.677
C 1.873 -1.563 0.070
S 2.439 0.024 0.369
H -0.943 2.155 -0.723
H -0.329 3.706 -0.138
H 0.688 2.677 -1.151
H -0.264 2.007 1.685
H 1.370 2.498 1.254
H -1.716 -2.058 -1.685
H -2.637 -3.227 -0.714
H -2.325 -1.596 -0.074
H 2.535 -2.374 -0.180

CN(C)c1csc(C(=O)O)n1, C6H8N2O2S

Vibrational wavenumbers, cm⁻¹: 55, 80, 128, 134, 176, 210, 226, 264, 323, 343, 380, 442, 510, 543, 565, 664, 682, 692, 731, 768, 786, 884, 923, 1028, 1084, 1109, 1130, 1167, 1180, 1253, 1280, 1314, 1378, 1412, 1446, 1462, 1492, 1498, 1504, 1514, 1524, 1589, 1834, 2978, 2991, 3090, 3106, 3139, 3170, 3272, 3683
Zero-point energy: 90.3 kcal/mol
Entropy at 298.15 K (vibrations below 60 cm^-1 counted as 60): 430.4 J/(mol K)
Rotational constants (GHz): 1.905, 0.638, 0.484

19
CN(C)c1csc(C(=O)O)n1 C6H8N2O2S
C 0.817 -2.363 0.624
N -0.084 -1.388 0.050
C -1.452 -1.480 0.534
C 0.436 -0.116 -0.083
C 1.752 0.258 0.098
S 1.960 1.914 -0.269
C 0.295 2.017 -0.607
C -0.348 3.288 -1.030
O 0.250 4.320 -1.154
O -1.661 3.167 -1.258
N -0.385 0.908 -0.477
H 1.092 -2.122 1.659
H 0.332 -3.336 0.609
H 1.724 -2.427 0.026
H -1.529 -1.234 1.599
H -2.085 -0.803 -0.028
H -1.803 -2.498 0.382
H 2.582 -0.345 0.417
H -1.894 2.240 -1.093

CN(C)c1csc(C(N)=O)n1, C6H9N3OS

Vibrational wavenumbers, cm⁻¹: 54, 66, 128, 130, 180, 208, 226, 240, 265, 323, 341, 376, 428, 505, 540, 563, 608, 638, 685, 730, 755, 768, 884, 921, 1024, 1083, 1094, 1128, 1141, 1175, 1181, 1256, 1313, 1380, 1400, 1444, 1463, 1495, 1498, 1506, 1514, 1527, 1585, 1610, 1761, 2972, 2986, 3088, 3102, 3136, 3168, 3272, 3603, 3749
Zero-point energy: 97.5 kcal/mol
Entropy at 298.15 K (vibrations below 60 cm^-1 counted as 60): 440.7 J/(mol K)
Rotational constants (GHz): 1.928, 0.633, 0.483

20
CN(C)c1csc(C(N)=O)n1 C6H9N3OS
C 0.727 -1.050 1.852
N 0.130 0.248 1.587
C -0.758 0.713 2.629
C -0.325 0.457 0.296
C -1.421 1.205 -0.078
S -1.544 1.270 -1.781
C -0.161 0.277 -1.889
C 0.361 -0.126 -3.223
N 1.469 -0.895 -3.161
O -0.189 0.226 -4.250
N 0.379 -0.076 -0.752
H 1.463 -1.274 1.088
H -0.020 -1.853 1.868
H 1.221 -1.012 2.820
H -1.716 0.176 2.637
H -0.956 1.775 2.500
H -0.273 0.572 3.591
H -2.135 1.707 0.549
H 1.859 -1.131 -2.267
H 1.889 -1.209 -4.015

CN(C)c1csc(N(C)C)n1, C7H13N3S

Vibrational wavenumbers, cm⁻¹: 60, 70, 123, 137, 161, 174, 194, 214, 243, 280, 294, 324, 344, 380, 430, 503, 553, 575, 580, 647, 712, 744, 865, 909, 959, 1031, 1082, 1087, 1128, 1129, 1149, 1169, 1180, 1183, 1250, 1297, 1320, 1378, 1408, 1442, 1446, 1465, 1469, 1492, 1495, 1502, 1503, 1507, 1510, 1517, 1523, 1592, 1601, 2967, 2975, 2994, 3006, 3085, 3090, 3094, 3106, 3132, 3134, 3167, 3169, 3277
Zero-point energy: 126.6 kcal/mol
Entropy at 298.15 K (vibrations below 60 cm^-1 counted as 60): 456.5 J/(mol K)
Rotational constants (GHz): 1.872, 0.632, 0.484

24
CN(C)c1csc(N(C)C)n1 C7H13N3S
C -2.237 -0.577 1.696
N -2.254 -0.251 0.280
C -3.453 0.436 -0.141
C -1.075 0.267 -0.236
C -0.967 1.234 -1.196
S 0.696 1.460 -1.611
C 1.122 0.279 -0.404
N 2.429 -0.012 -0.124
C 2.671 -1.250 0.595
C 3.427 0.359 -1.102
N 0.114 -0.269 0.212
H -2.268 0.323 2.324
H -3.106 -1.190 1.924
H -1.335 -1.132 1.927
H -4.317 -0.091 0.258
H -3.520 0.432 -1.227
H -3.485 1.477 0.209
H -1.738 1.797 -1.688
H 1.982 -1.321 1.429
H 2.531 -2.126 -0.046
H 3.693 -1.237 0.966
H 4.412 0.236 -0.658
H 3.310 1.407 -1.375
H 3.369 -0.250 -2.011

CN(C)c1csc(N)n1, C5H9N3S

Vibrational wavenumbers, cm⁻¹: 74, 135, 198, 209, 247, 265, 285, 320, 354, 378, 488, 541, 554, 593, 628, 663, 710, 717, 866, 918, 1015, 1082, 1126, 1130, 1160, 1180, 1262, 1306, 1340, 1408, 1443, 1468, 1495, 1503, 1510, 1522, 1579, 1601, 1650, 2968, 2980, 3085, 3097, 3133, 3168, 3279, 3570, 3682
Zero-point energy: 91.3 kcal/mol
Entropy at 298.15 K (vibrations below 60 cm^-1 counted as 60): 394.0 J/(mol K)
Rotational constants (GHz): 2.852, 0.983, 0.748

18
CN(C)c1csc(N)n1 C5H9N3S
C 0.208 1.923 0.842
N 0.231 0.496 1.122
C 1.323 0.088 1.975
C -0.002 -0.335 0.038
C 0.592 -1.543 -0.201
S -0.098 -2.258 -1.618
C -1.108 -0.862 -1.788
N -1.958 -0.721 -2.863
N -0.964 0.048 -0.877
H 0.188 2.461 1.787
H -0.683 2.165 0.273
H 1.089 2.244 0.273
H 2.292 0.111 1.459
H 1.369 0.758 2.830
H 1.147 -0.923 2.341
H 1.363 -2.047 0.350
H -2.668 -0.026 -2.700
H -2.321 -1.578 -3.242